**Electron affinities of radicals, computed (gas phase, 298.15 K, ±0.6 kcal/mol)**

| radical | anion | electron affinity (kcal/mol) |
| --- | --- | --- |
| O=CCC[C](C=O)CCO | O=CCC[C-](C=O)CCO | 44.8 |
| O=C[CH]CC(CC(=O)O)c1ccccc1 | O=C[CH-]CC(CC(=O)O)c1ccccc1 | 49.6 |
| O=CCCC([CH]C(=O)O)c1ccccc1 | O=CCCC([CH-]C(=O)O)c1ccccc1 | 50.0 |
| [O]CCC(C=O)CCC=O | O=CCCC(C=O)CC[O-] | 58.0 |
| O=C[CH]CC(C=O)CCO | O=C[CH-]CC(C=O)CCO | 58.8 |
| [O]C(=O)CC(CCC=O)c1ccccc1 | O=CCCC(CC(=O)[O-])c1ccccc1 | 85.4 |